Heats of reaction, computed (gas phase, 298.15 K, machine-learned potential, ±0.04 eV)

| reaction | heat of reaction (eV) | Gibbs energy of reaction (eV) | log10 K |
| --- | --- | --- | --- |
| acetic acid, CC(=O)O + CC(C)c1cccc(NCN)c1 = CC(=O)NCNc1cccc(C(C)C)c1 + water, O | -0.267 | -0.188 | 3.2 |
| CC(=O)NCNc1cccc(C)c1 + formamide, NC=O = CC(=O)NCNc1cccc(C(N)=O)c1 + methane, C | -0.431 | -0.283 | 4.8 |
| acetic acid, CC(=O)O + NCNc1cccc(C=O)c1 = CC(=O)NCNc1cccc(C=O)c1 + water, O | -0.299 | -0.223 | 3.8 |